Geometry, computed (isolated molecules, Å, at the energy minimum)

OB(O)[C@@H]1CCCCC[C@H]1C(F)F, C8H15BF2O2:

Rotational constants (GHz): 0.832, 0.714, 0.457

28
C8H15BF2O2
O 0.7177 -0.1792 3.0348
B 0.4380 -1.0387 2.0121
O 1.0035 -2.2801 2.0792
C -0.5205 -0.5491 0.8474
C -0.4674 -1.4653 -0.3809
C 0.8066 -1.3477 -1.2246
C 0.6836 -0.3121 -2.3379
C 0.5425 1.1313 -1.8709
C -0.6016 1.4051 -0.8940
C -0.2995 0.9561 0.5394
C -1.1088 1.7734 1.5232
F -0.7916 3.0953 1.4210
F -2.4423 1.6746 1.2396
H 1.2945 -0.5820 3.6881
H 0.7973 -2.8319 1.3246
H -1.5389 -0.6410 1.2486
H -0.5989 -2.4984 -0.0434
H -1.3290 -1.2788 -1.0250
H 1.0255 -2.3138 -1.6835
H 1.6634 -1.1101 -0.5852
H -0.1863 -0.5739 -2.9478
H 1.5533 -0.3830 -2.9943
H 0.4056 1.7598 -2.7528
H 1.4784 1.4569 -1.4066
H -0.7736 2.4813 -0.8717
H -1.5295 0.9534 -1.2498
H 0.7398 1.2223 0.7521
H -0.9621 1.4757 2.5582

OB(O)[C@@H]1CCCCC[C@@H]1/C=C/c1cccnc1, C14H20BNO2:

Rotational constants (GHz): 0.914, 0.179, 0.170

38
C14H20BNO2
O -1.7483 1.4200 1.0696
B -1.5758 1.7655 -0.2460
O -2.1495 2.8813 -0.7954
C -0.6482 0.9088 -1.1928
C -1.1894 0.8181 -2.6337
C -2.6681 0.4481 -2.7877
C -3.2035 -0.5684 -1.7791
C -2.2736 -1.7477 -1.4885
C -1.2787 -1.4752 -0.3618
C -0.1675 -0.4675 -0.6750
C 0.7191 -0.3142 0.5247
C 2.0355 -0.5529 0.5145
C 2.9437 -0.4069 1.6562
C 2.5165 -0.2397 2.9755
C 3.4607 -0.0962 3.9780
C 4.8106 -0.1284 3.6413
N 5.2483 -0.2985 2.3928
C 4.3245 -0.4353 1.4406
H -2.2992 2.0210 1.5737
H -2.6667 3.4179 -0.1936
H 0.2659 1.5153 -1.2619
H -1.0289 1.7737 -3.1341
H -0.5755 0.0883 -3.1683
H -3.2730 1.3533 -2.7189
H -2.8146 0.0560 -3.7967
H -3.4278 -0.0710 -0.8298
H -4.1619 -0.9371 -2.1493
H -2.8763 -2.6085 -1.1933
H -1.7442 -2.0434 -2.3994
H -0.7967 -2.4131 -0.0754
H -1.8328 -1.1296 0.5151
H 0.4445 -0.8949 -1.4781
H 0.2341 0.0253 1.4334
H 2.5015 -0.8663 -0.4152
H 1.4617 -0.2338 3.2135
H 3.1626 0.0303 5.0088
H 5.5708 -0.0198 4.4038
H 4.7001 -0.5744 0.4329

OB(O)[C@@H]1CCCCC[C@@H]1/C=C\c1cccnc1, C14H20BNO2:

Rotational constants (GHz): 0.826, 0.270, 0.240

38
C14H20BNO2
O 0.7156 -0.0505 -2.4747
B 1.3358 0.1034 -1.2725
O 2.4533 -0.6508 -1.0335
C 0.6952 1.1150 -0.2361
C 1.6592 1.5659 0.8715
C 1.4209 2.9737 1.4271
C -0.0419 3.3680 1.6397
C -0.9549 2.2554 2.1574
C -1.5559 1.4076 1.0359
C -0.6082 0.4498 0.3032
C -0.2883 -0.7389 1.1696
C -0.2886 -2.0261 0.7992
C -0.6512 -2.5459 -0.5346
C 0.2301 -3.3462 -1.2594
C -0.1486 -3.8047 -2.5129
C -1.4041 -3.4580 -2.9985
N -2.2772 -2.7160 -2.3135
C -1.8958 -2.2821 -1.1122
H 1.1188 -0.7436 -3.0026
H 2.8113 -0.5086 -0.1567
H 0.3811 1.9908 -0.8161
H 1.6272 0.8444 1.6914
H 2.6892 1.5426 0.5024
H 1.8769 3.7028 0.7538
H 1.9582 3.0592 2.3747
H -0.0653 4.2128 2.3300
H -0.4614 3.7380 0.7009
H -0.4222 1.6308 2.8805
H -1.7828 2.7075 2.7060
H -2.3835 0.8143 1.4340
H -1.9900 2.0895 0.2993
H -1.1445 0.0934 -0.5768
H 0.0008 -0.5292 2.1942
H 0.0262 -2.7676 1.5258
H 1.2046 -3.5838 -0.8536
H 0.5125 -4.4208 -3.1054
H -1.7290 -3.7962 -3.9739
H -2.6234 -1.6956 -0.5638

OB(O)[C@@H]1CCCCC[C@H]1/C=C/c1cccnc1, C14H20BNO2:

Rotational constants (GHz): 0.765, 0.200, 0.174

38
C14H20BNO2
O -0.8904 -2.3645 -1.3091
B -1.2807 -1.8974 -0.0884
O -1.4176 -2.8163 0.9165
C -1.6143 -0.3589 0.0641
C -3.0083 -0.0938 -0.5408
C -3.5979 1.2666 -0.1609
C -3.2302 2.4158 -1.1009
C -1.7921 2.3957 -1.6190
C -0.7338 2.0017 -0.5873
C -0.4696 0.4906 -0.5235
C 0.7714 0.2304 0.2782
C 1.8203 -0.4773 -0.1563
C 3.0352 -0.7607 0.6156
C 3.8366 -1.8563 0.2979
C 4.9660 -2.1186 1.0593
C 5.2671 -1.2704 2.1164
N 4.5323 -0.1979 2.4282
C 3.4541 0.0407 1.6843
H -0.7556 -3.3147 -1.2940
H -1.6713 -2.4225 1.7507
H -1.6859 -0.1148 1.1336
H -3.6846 -0.8753 -0.1837
H -2.9674 -0.2072 -1.6275
H -3.2748 1.5047 0.8557
H -4.6861 1.1951 -0.1193
H -3.9047 2.4080 -1.9598
H -3.4121 3.3584 -0.5797
H -1.7152 1.7081 -2.4649
H -1.5603 3.3845 -2.0175
H 0.2118 2.4805 -0.8502
H -1.0021 2.3776 0.4054
H -0.2906 0.1460 -1.5468
H 0.7767 0.6331 1.2886
H 1.7739 -0.9131 -1.1497
H 3.5672 -2.4973 -0.5316
H 5.6023 -2.9641 0.8415
H 6.1364 -1.4484 2.7357
H 2.8943 0.9322 1.9392

OB(O)[C@@H]1CCCCC[C@H]1/C=C\c1cccnc1, C14H20BNO2:

Rotational constants (GHz): 0.580, 0.299, 0.243

38
C14H20BNO2
O -2.2382 -1.1478 0.5059
B -1.7694 -0.5845 1.6533
O -2.1765 -1.1293 2.8416
C -0.8291 0.6836 1.5185
C -1.6727 1.8417 0.9593
C -0.9401 3.1368 0.6099
C -0.0822 3.0087 -0.6489
C 1.3368 2.4888 -0.4137
C 1.4817 1.4294 0.6778
C 0.4169 0.3183 0.6770
C 1.0084 -0.9318 1.2616
C 1.1788 -2.1210 0.6688
C 0.8722 -2.4571 -0.7300
C 1.1894 -1.6345 -1.8099
C 0.8510 -2.0420 -3.0922
C 0.2150 -3.2654 -3.2596
N -0.0760 -4.0863 -2.2462
C 0.2574 -3.6785 -1.0225
H -2.7946 -1.9105 0.6769
H -1.8037 -0.6832 3.6011
H -0.4597 0.9802 2.5101
H -2.4570 2.0645 1.6886
H -2.1867 1.4946 0.0586
H -0.3358 3.4791 1.4551
H -1.6955 3.9070 0.4431
H -0.0121 3.9755 -1.1498
H -0.6049 2.3480 -1.3453
H 1.9892 3.3255 -0.1539
H 1.7208 2.0884 -1.3552
H 2.4700 0.9753 0.5747
H 1.4744 1.9049 1.6623
H 0.0872 0.1164 -0.3438
H 1.2893 -0.8560 2.3096
H 1.5485 -2.9406 1.2748
H 1.7108 -0.7010 -1.6477
H 1.0837 -1.4288 -3.9506
H -0.0644 -3.6101 -4.2465
H 0.0169 -4.3582 -0.2128

OB(O)[C@@H]1CCCCCO1, C6H13BO3:

Rotational constants (GHz): 2.440, 0.862, 0.699

23
C6H13BO3
O 1.7913 2.2369 1.6585
B 1.9213 0.9044 1.4392
O 3.0996 0.2746 1.6955
C 0.7029 0.0641 0.8714
C 1.0779 -0.7179 -0.3841
C -0.0777 -1.4255 -1.0904
C -1.0543 -0.4504 -1.7502
C -2.1246 0.1309 -0.8239
C -1.6515 0.4058 0.5968
O -0.3642 0.9999 0.6612
H 0.8955 2.5000 1.4191
H 3.7617 0.8823 2.0316
H 0.3781 -0.6546 1.6375
H 1.5503 -0.0401 -1.1012
H 1.8413 -1.4415 -0.0906
H 0.3475 -2.0696 -1.8620
H -0.6031 -2.0871 -0.3948
H -1.5570 -0.9400 -2.5854
H -0.4723 0.3668 -2.1801
H -2.9691 -0.5594 -0.7507
H -2.5117 1.0508 -1.2641
H -2.3427 1.0907 1.0892
H -1.6391 -0.5210 1.1775